**Calculated conformers (isolated molecules, atoms numbered as in the SMILES, hydrogens last, from a machine-learned potential, ±0.1 kcal/mol)**

Oc1cc2cccc(Cc3ccccc3)c2[nH]1

conformer: shape | relative energy (kcal/mol)
1: H18-O1-C2-C3 3°; C7-C8-C9-C10 -131°; C8-C9-C10-C11 50° | 0.00
2: H18-O1-C2-C3 -2°; C7-C8-C9-C10 2°; C8-C9-C10-C11 -87° | 2.02
3: H18-O1-C2-C3 -1°; C7-C8-C9-C10 -55°; C8-C9-C10-C11 125° | 2.77

CC(=O)N[C@@H]1CN(CO)S[C@@H]1C(=O)c1onnc1/C(=N/O)[C@H](C)O

1: C1-C2-N4-C5 177°; C2-N4-C5-C6 -119°; C6-N7-C8-O9 -53°; N7-C8-O9-H34 -67°; S10-C11-C12-O13 -63°; hydrogen bond N4-H···O9 2.00 Å; hydrogen bond O9-H···O13 1.88 Å; hydrogen bond O21-H···O3 1.71 Å; hydrogen bond O24-H···N17 2.16 Å | 0.00
2: C1-C2-N4-C5 -172°; C2-N4-C5-C6 -172°; C6-N7-C8-O9 170°; N7-C8-O9-H34 -56°; S10-C11-C12-O13 -40°; hydrogen bond O24-H···O3 1.84 Å | 9.88
3: C1-C2-N4-C5 18°; C2-N4-C5-C6 -152°; C6-N7-C8-O9 71°; N7-C8-O9-H34 59°; S10-C11-C12-O13 -88°; hydrogen bond O21-H···O3 1.75 Å; hydrogen bond O24-H···O21 1.98 Å | 10.19
4: C1-C2-N4-C5 -173°; C2-N4-C5-C6 -172°; C6-N7-C8-O9 68°; N7-C8-O9-H34 -110°; S10-C11-C12-O13 -43°; hydrogen bond O24-H···O3 1.84 Å | 11.77
5: C1-C2-N4-C5 -176°; C2-N4-C5-C6 -147°; C6-N7-C8-O9 71°; N7-C8-O9-H34 56°; S10-C11-C12-O13 -103°; hydrogen bond O24-H···O21 2.02 Å | 13.19